# Tautomers, calculated (isolated molecules, 298.15 K, ±0.5 kcal/mol)

tautomer A	tautomer B	ΔH (A to B) (kcal/mol)	ΔG (A to B) (kcal/mol)	B at equilibrium (%)
C=C(O)OC(N)=C(O)NCF	CC(=O)OC(N)C(=O)NCF	-50.6	-51.4	>99
C=C(O)OC(N)C(O)=NCF	CC(=O)OC(N)C(=O)NCF	-40.2	-40.8	>99
CC(=O)OC(=N)C(O)NCF	CC(=O)OC(N)C(=O)NCF	-19.6	-19.7	>99
C=C(O)OC(N)C(=O)NCF	CC(=O)OC(N)C(=O)NCF	-23.9	-25.1	>99
C=C(O)OC(N)=C(O)NCN	CC(=O)OC(N)C(=O)NCN	-53.8	-53.7	>99
C=C(O)OC(=N)C(O)NCN	CC(=O)OC(N)C(=O)NCN	-44.3	-45.3	>99
C=C(O)OC(N)C(=O)NCN	CC(=O)OC(N)C(=O)NCN	-25.7	-26.7	>99
CC(=O)OC(N)C(O)=NCN	CC(=O)OC(N)C(=O)NCN	-15.2	-15.5	>99
C=C(O)OC(N)C(O)=NCN(C)C	CC(=O)OC(N)C(=O)NCN(C)C	-37.8	-38.5	>99
C=C(O)OC(=N)C(O)NCN(C)C	CC(=O)OC(N)C(=O)NCN(C)C	-40.4	-41.5	>99
CC(=O)OC(N)C(O)=NCN(C)C	CC(=O)OC(N)C(=O)NCN(C)C	-11.9	-12.0	>99
CC(=O)OC(N)=C(O)NCN(C)C	CC(=O)OC(N)C(=O)NCN(C)C	-26.6	-26.1	>99